# Enthalpies of isomers, computed (isolated molecules, 298.15 K)

## C6H10O3 (±0.19 kcal/mol)

isomer,ΔH relative to the lowest isomer listed (kcal/mol)
CO/C=C\C(=O)COC,4.2
CO/C=C/C(=O)COC,0.0

## C3H6O2 (±0.2 kcal/mol)

isomer,ΔH relative to the lowest isomer listed (kcal/mol)
CC/C=[O+]\[O-],98.2
C=CCOO,81.4
OC[C@H]1CO1,35.0
O[C@H]1CCO1,26.3
COCC=O,25.4
O/C=C\CO,19.8
O=CCCO,11.6
CCOC=O,0.0

## C7H10N2O2S (±0.2 kcal/mol)

isomer,ΔH relative to the lowest isomer listed (kcal/mol)
C=C[C@H](S/C=C/C(N)=O)C(N)=O,1.3
C=C[C@H](S/C=C\C(N)=O)C(N)=O,0.0

## C7H14OSi (±0.19 kcal/mol)

isomer,ΔH relative to the lowest isomer listed (kcal/mol)
C=C(/C=C/O)[Si](C)(C)C,0.1
C=C(/C=C\O)[Si](C)(C)C,0.0

## C9H11NO3 (±0.2 kcal/mol)

isomer,ΔH relative to the lowest isomer listed (kcal/mol)
C#CC/C=C\C(=O)OCNC(C)=O,2.2
C#CC/C=C/C(=O)OCNC(C)=O,0.0

## C10H13NO2S (±0.6 kcal/mol)

isomer,ΔH relative to the lowest isomer listed (kcal/mol)
COc1ccc([C@H]2N[C@@H]2[S@](C)=O)cc1,53.1
C[S@](=O)C/C(Cc1ccccc1)=N/O,52.3
COc1ccc(C/C(=N\O)SC)cc1,49.0
CS(=O)(=O)[C@H]1C[N@]1Cc1ccccc1,39.7
Cc1ccc(N2C[C@H]2S(C)(=O)=O)cc1,38.0
COC(CC#N)(Cc1cccs1)OC,28.7
CN(C)C(=O)/C=C\[C@H](O)c1cccs1,22.0
Cc1ccc(C(=N)CS(C)(=O)=O)cc1,12.0
CS[C@H](O)CC(=O)Cc1ccncc1,10.6
CS[C@H](O)C(=O)Cc1ccc(N)cc1,2.9
Nc1ccc(CC(=O)C[C@H](O)S)cc1,2.0
CSC[C@H](OC(C)=O)c1ccncc1,0.0

## C10H20NP (±0.2 kcal/mol)

isomer,ΔH relative to the lowest isomer listed (kcal/mol)
CN(/C=C\P(C)C)CC1CCC1,4.2
CN(/C=C/P(C)C)CC1CCC1,0.0

## C7H10BN3O5S (±0.3 kcal/mol)

isomer,ΔH relative to the lowest isomer listed (kcal/mol)
O=[N+]([O-])[C@H]1CCc2nscc2N1[C@H](O)B(O)O,2.9
O=[N+]([O-])[C@H]1CCc2nscc2N1[C@@H](O)B(O)O,0.0